Vibrations of CO[C@@]1(CO[C@@H]2C[C@@H]3S[C@H](C#N)[C@H](NN)[C@@H]32)CN(CN)[C@@H]1C(=O)O, C14H23N5O4S, calculated (isolated molecules, harmonic)

Frequencies (harmonic, cm-1): 19, 40, 59, 66, 74, 86, 93, 113, 117, 135, 149, 156, 172, 175, 183, 191, 207, 222, 231, 241, 266, 278, 294, 322, 331, 349, 368, 378, 381, 407, 420, 442, 471, 485, 516, 529, 555, 600, 607, 655, 664, 682, 706, 748, 765, 786, 796, 818, 831, 852, 873, 912, 920, 927, 952, 960, 969, 1009, 1016, 1019, 1024, 1060, 1065, 1086, 1088, 1091, 1119, 1124, 1127, 1141, 1153, 1162, 1173, 1183, 1190, 1211, 1214, 1230, 1234, 1241, 1244, 1253, 1265, 1268, 1273, 1290, 1296, 1306, 1310, 1324, 1329, 1344, 1349, 1354, 1362, 1391, 1401, 1431, 1437, 1448, 1486, 1488, 1501, 1502, 1512, 1521, 1528, 1530, 1644, 1690, 1802, 2289, 2934, 2975, 3002, 3009, 3011, 3026, 3030, 3038, 3067, 3077, 3095, 3106, 3111, 3113, 3121, 3140, 3145, 3475, 3506, 3527, 3562, 3566, 3603
Zero-point energy: 244.3 kcal/mol
Entropy at 298.15 K (vibrations below 60 cm^-1 counted as 60): 680.4 J/(mol K)
Rotational constants (GHz): 0.358, 0.176, 0.158